Reaction enthalpies from bond strengths, computed (gas phase, 298.15 K, bond dissociation enthalpies in kJ/mol, ±2 kJ/mol):

ClCOC1CCc2ocnc21 + chlorine, ClCl -> hydrogen chloride, Cl + ClC(Cl)OC1CCc2ocnc21
Broken: H-C in ClCOC1CCc2ocnc21 408, Cl-Cl in chlorine, ClCl 242
Formed: H-Cl in hydrogen chloride, Cl 431, C-Cl in ClC(Cl)OC1CCc2ocnc21 333
ΔH = 650 - 764 = -114 kJ/mol

ClCOCc1nnon1 + hydrogen peroxide, OO -> OC(OCCl)c1nnon1 + water, O
Broken: C-H in ClCOCc1nnon1 371, O-O in hydrogen peroxide, OO 210
Formed: C-O in OC(OCCl)c1nnon1 376, H-O in water, O 496
ΔH = 581 - 872 = -291 kJ/mol

ClCc1ncns1 + hydrogen bromide, Br -> BrCc1ncns1 + hydrogen chloride, Cl
Broken: C-Cl in ClCc1ncns1 291, Br-H in hydrogen bromide, Br 365
Formed: C-Br in BrCc1ncns1 236, Cl-H in hydrogen chloride, Cl 431
ΔH = 656 - 667 = -11 kJ/mol

ClCc1nnno1 + hydrogen chloride, Cl -> ClC(Cl)c1nnno1 + hydrogen, [H][H]
Broken: C-H in ClCc1nnno1 374, Cl-H in hydrogen chloride, Cl 431
Formed: C-Cl in ClC(Cl)c1nnno1 278, H-H in hydrogen, [H][H] 435
ΔH = 805 - 713 = 92 kJ/mol

Clc1cc(Br)c(Cl)nn1 + hydrogen, [H][H] -> Clc1ccc(Cl)nn1 + hydrogen bromide, Br
Broken: C-Br in Clc1cc(Br)c(Cl)nn1 332, H-H in hydrogen, [H][H] 435
Formed: C-H in Clc1ccc(Cl)nn1 473, Br-H in hydrogen bromide, Br 365
ΔH = 767 - 838 = -71 kJ/mol

Clc1cc[nH]c1 + methane, C -> chloromethane, CCl + pyrrole, c1cc[nH]c1
Broken: Cl-C in Clc1cc[nH]c1 424, C-H in methane, C 438
Formed: Cl-C in chloromethane, CCl 350, C-H in pyrrole, c1cc[nH]c1 499
ΔH = 862 - 849 = 13 kJ/mol